Computed tautomers (isolated molecules, 298.15 K, machine-learned potential, ±2 kJ/mol)

tautomer A                           tautomer B                           ΔH (A to B) (kJ/mol)  ΔG (A to B) (kJ/mol)
OC1=c2ccc(C3CC3)cc2=NC1              Oc1c[nH]c2cc(C3CC3)ccc12             -83                   -87
OC1=c2ccc(=C3CC3)cc2NC1              Oc1c[nH]c2cc(C3CC3)ccc12             -149                  -150
O=C1CNc2cc(C3CC3)ccc21               Oc1c[nH]c2cc(C3CC3)ccc12             18                    14
CC(=O)OCNc1cccc(N=C(C)O)c1           CC(=O)Nc1cccc(NCOC(C)=O)c1           -44                   -47
C=C(O)Nc1cccc(NCOC(=C)O)c1           CC(=O)Nc1cccc(NCOC(C)=O)c1           -222                  -226
C=C(O)OCNc1cccc(N=C(C)O)c1           CC(=O)Nc1cccc(NCOC(C)=O)c1           -160                  -165
C=C(O)OCNc1cccc(NC(C)=O)c1           CC(=O)Nc1cccc(NCOC(C)=O)c1           -117                  -119
N#CCCC(O)=CC(=O)C1CCC1               N#CCCC(=O)C=C(O)C1CCC1               -6                    -8
N#CCC=C(O)C=C(O)C1CCC1               N#CCCC(=O)C=C(O)C1CCC1               -77                   -78
N#CCCC(=O)CC(O)=C1CCC1               N#CCCC(=O)C=C(O)C1CCC1               -61                   -57
N#CCCC(O)=CC(O)=C1CCC1               N#CCCC(=O)C=C(O)C1CCC1               -76                   -74
C=C(O)OCN=CCC(C)(C)C                 CC(=O)OCN=CCC(C)(C)C                 -103                  -107
C=C(O)c1cncc(C=O)c1                  CC(=O)c1cncc(C=O)c1                  -47                   -49
Cn1ccc(C(=N)O)n1                     Cn1ccc(C(N)=O)n1                     -53                   -56
N=C(O)c1ccncc1-c1ccccc1              NC(=O)c1ccncc1-c1ccccc1              -49                   -51
C=CC(=CO)SC=Cc1ccc([N+](=O)[O-])cc1  C=CC(C=O)SC=Cc1ccc([N+](=O)[O-])cc1  5                     2
COC(O)=C1CN(C(=O)O)CCO1              COC(=O)C1CN(C(=O)O)CCO1              -101                  -99
C[Si](C)(C)C(NC(F)F)=C(O)O           C[Si](C)(C)C(NC(F)F)C(=O)O           -82                   -83
CC(O)=NC=CN(C)Cc1ccc(C)cc1           CC(=O)NC=CN(C)Cc1ccc(C)cc1           -51                   -51
C=C(O)NC=CN(C)Cc1ccc(C)cc1           CC(=O)NC=CN(C)Cc1ccc(C)cc1           -115                  -116
NCC1=NC(=CO)N=C1                     NCc1c[nH]c(C=O)n1                    -63                   -64
NCc1cnc(C=O)[nH]1                    NCc1c[nH]c(C=O)n1                    3                     2
NCC1=NC(C=O)N=C1                     NCc1c[nH]c(C=O)n1                    -94                   -92